## Calculated conformers of CCO[C@@H]1NCC[C@@H]2CCCCCC[C@H]21 (gas phase, atoms numbered as in the SMILES, hydrogens last, machine-learned potential, ±0.1 kcal/mol)

{"conformer": "1", "shape": "C1-C2-O3-C4 -168°; C2-O3-C4-N5 -71°; O3 on C4 equatorial; C9 on C8 equatorial; C14 on C15 equatorial", "energy_above_the_lowest_kcal_per_mol": 0.00}
{"conformer": "2", "shape": "C1-C2-O3-C4 177°; C2-O3-C4-N5 -73°; O3 on C4 equatorial; C9 on C8 equatorial; C14 on C15 equatorial", "energy_above_the_lowest_kcal_per_mol": 0.33}
{"conformer": "3", "shape": "C1-C2-O3-C4 -86°; C2-O3-C4-N5 -75°; O3 on C4 equatorial; C9 on C8 equatorial; C14 on C15 equatorial", "energy_above_the_lowest_kcal_per_mol": 1.11}
{"conformer": "4", "shape": "C1-C2-O3-C4 71°; C2-O3-C4-N5 -94°; O3 on C4 equatorial; C9 on C8 equatorial; C14 on C15 equatorial", "energy_above_the_lowest_kcal_per_mol": 2.50}
{"conformer": "5", "shape": "C1-C2-O3-C4 -178°; C2-O3-C4-N5 -67°", "energy_above_the_lowest_kcal_per_mol": 3.53}